Reaction energies, computed (gas phase, 298.15 K, machine-learned potential, ±4 kJ/mol)

reaction: type, reaction enthalpy (kJ/mol)
C#CN1CCC(C(C)(C)NC(=O)c2ccccc2)O1 + [H][H] (hydrogen) ⇌ C=CN1CCC(C(C)(C)NC(=O)c2ccccc2)O1: hydrogenation of the C#C bond to C=C, -206
C#CN1CCC2(Cl)C(C1)NCN2C(F)(F)F + ClCl (chlorine) ⇌ C#CN1CC(Cl)C2(Cl)C(C1)NCN2C(F)(F)F + Cl (hydrogen chloride): chlorination of a saturated carbon, -104
C#CN1CCC2([N+](=O)[O-])CCNC2NC1 + 3 [H][H] (hydrogen) ⇌ C#CN1CCC2(N)CCNC2NC1 + 2 O (water): reduction of the nitro group with hydrogen, -437